## Calculated acidities (gas phase, 298.15 K, ±0.03 eV)

### COC(=O)C[Si](C)(c1nnon1)C(NO)B(O)O

ion formed: atom | deprotonation enthalpy (eV)
- COC(=O)[CH-][Si](C)(c1nnon1)C(NO)B(O)O: C | 14.703
- COC(=O)C[Si](C)(c1nnon1)C(NO)B([O-])O: O | 14.789

### COC(=O)Cc1cncc(O)c1

- COC(=O)Cc1cncc([O-])c1: O | 14.767
- COC(=O)[CH-]c1cncc(O)c1: C | 14.963

### COC(=O)Cc1cnccc1Nc1ccnnc1

- COC(=O)Cc1cnccc1[N-]c1ccnnc1: N | 14.369
- COC(=O)[CH-]c1cnccc1Nc1ccnnc1: C | 14.551

### COC(=O)Cc1cnnc(B(O)O)n1

- COC(=O)[CH-]c1cnnc(B(O)O)n1: C | 14.071
- COC(=O)Cc1cnnc(B([O-])O)n1: O | 15.452

### COC(=O)N(C(=O)C(c1cc(Br)n[nH]1)C(S)Br)C1COCO1

- COC(=O)N(C(=O)C(c1cc(Br)n[nH]1)C([S-])Br)C1COCO1: S | 13.946
- COC(=O)N(C(=O)C(c1cc(Br)n[n-]1)C(S)Br)C1COCO1: N | 14.298

### COC(=O)N(Cc1nnns1)C1CCCN1

- COC(=O)N(Cc1nnns1)C1CCC[N-]1: N | 15.499

### COC(=O)N(N)c1ccsc1

- COC(=O)N([NH-])c1ccsc1: N | 16.080